Enthalpies of homolysis of C=CC=CB(O)O, calculated (gas phase, 298.15 K, ±1.8 kJ/mol):

| bond | radicals formed | enthalpy of homolysis (kJ/mol) |
| --- | --- | --- |
| C-H | C=[C]C=CB(O)O + hydrogen atom, [H] | 412 |
| C-H | C=C[C]=CB(O)O + hydrogen atom, [H] | 414 |
| C-H | C=CC=[C]B(O)O + hydrogen atom, [H] | 442 |
| C-H | [CH]=CC=CB(O)O + hydrogen atom, [H] | 468 |
| C-C | vinyl radical, [CH]=C + [CH]=CB(O)O | 477 |
| O-H | C=CC=CB([O])O + hydrogen atom, [H] | 484 |
| C-B | [CH]=CC=C + O[B]O | 490 |
| B-O | C=CC=C[B]O + hydroxyl radical, [OH] | 618 |